# Calculated heats of reaction (isolated molecules, 298.15 K, from a machine-learned potential, ±0.7 kcal/mol)

reaction: type; reaction enthalpy (kcal/mol)
- CC(=O)NC1COC(C)C1 + CCC -> CC(=O)NC1COC(C(C)C)C1 + C: reverse of the exchange of groups with methane; -4.5
- CC(=O)O + CC(C)C1CC(N)CO1 -> CC(=O)NC1COC(C(C)C)C1 + O: reverse of the hydrolysis of the C(=O)-N bond; -6.1
- CC(=O)NC1COC(C(C)CCl)C1 + Cl -> CC(=O)NC1COC(C(C)C)C1 + ClCl: reverse of the chlorination of a saturated carbon; 28.7
- CC(=O)NC1(Cl)COC(C(C)C)C1 + Cl -> CC(=O)NC1COC(C(C)C)C1 + ClCl: reverse of the chlorination of a saturated carbon; 30.0